Electron affinities of radicals, calculated (gas phase, 298.15 K, ±0.03 eV):

radical,anion,electron affinity (eV)
CCC(C)([CH]C(=O)O)c1ccnc(C(C)n2nccn2)c1,CCC(C)([CH-]C(=O)O)c1ccnc(C(C)n2nccn2)c1,2.220
CCC(C)(CC([O])=O)c1ccnc(C(C)n2nccn2)c1,CCC(C)(CC(=O)[O-])c1ccnc(C(C)n2nccn2)c1,3.672
CCC(C)([CH]S(N)(=O)=O)c1nccnn1,CCC(C)([CH-]S(N)(=O)=O)c1nccnn1,2.061
CCC(C)(CS([NH])(=O)=O)c1nccnn1,CCC(C)(CS([NH-])(=O)=O)c1nccnn1,3.373
CCC(C)([S])c1nnoc1Br,CCC(C)([S-])c1nnoc1Br,2.661